Conformers (calculated, isolated molecules, atoms numbered as in the SMILES, hydrogens last, ±0.004 eV)

C=CO[C@H](N)[C@H]1SCN(C)[C@H]1NC(C)=O:

conformer: shape | ΔE (eV)
- 1: C1-C2-O3-C4 -3°; C2-O3-C4-N5 -155°; O3-C4-N5-H20 -70°; O3-C4-C6-S7 61°; N9-C11-N12-C13 -165° | 0.000
- 2: C1-C2-O3-C4 -155°; C2-O3-C4-N5 -162°; O3-C4-N5-H20 -64°; O3-C4-C6-S7 73°; N9-C11-N12-C13 -88°; hydrogen bond N12-H···N5 2.04 Å | 0.023
- 3: C1-C2-O3-C4 -157°; C2-O3-C4-N5 -161°; O3-C4-N5-H20 -72°; O3-C4-C6-S7 55°; N9-C11-N12-C13 -110°; hydrogen bond N12-H···N5 2.24 Å | 0.033
- 4: C1-C2-O3-C4 -154°; C2-O3-C4-N5 -161°; O3-C4-N5-H20 -62°; O3-C4-C6-S7 74°; N9-C11-N12-C13 -73°; hydrogen bond N12-H···N5 2.05 Å | 0.122

C=CO[C@H](N)[C@H]1SCN(C)[C@@H]1NC(C)=O:

- 1: C1-C2-O3-C4 1°; C2-O3-C4-N5 -158°; O3-C4-N5-H20 -57°; O3-C4-C6-S7 60°; N9-C11-N12-C13 170° | 0.000
- 2: C1-C2-O3-C4 158°; C2-O3-C4-N5 -77°; O3-C4-N5-H20 57°; O3-C4-C6-S7 -70°; N9-C11-N12-C13 148°; hydrogen bond N5-H···O15 2.08 Å | 0.047
- 3: C1-C2-O3-C4 -173°; C2-O3-C4-N5 -67°; O3-C4-N5-H20 174°; O3-C4-C6-S7 179°; N9-C11-N12-C13 98° | 0.098
- 4: C1-C2-O3-C4 1°; C2-O3-C4-N5 -73°; O3-C4-N5-H20 -102°; O3-C4-C6-S7 -68°; N9-C11-N12-C13 163°; hydrogen bond N5-H···O15 2.06 Å | 0.105
- 5: C1-C2-O3-C4 -2°; C2-O3-C4-N5 -157°; O3-C4-N5-H20 -65°; O3-C4-C6-S7 61°; N9-C11-N12-C13 169° | 0.134

C=CO[C@H](N)[C@@H]1SCN(C)[C@H]1NC(C)=O:

- 1: C1-C2-O3-C4 0°; C2-O3-C4-N5 -75°; O3-C4-N5-H20 -76°; O3-C4-C6-S7 -71°; N9-C11-N12-C13 -171°; hydrogen bond N5-H···O15 2.23 Å | 0.000
- 2: C1-C2-O3-C4 -4°; C2-O3-C4-N5 -75°; O3-C4-N5-H20 62°; O3-C4-C6-S7 70°; N9-C11-N12-C13 -170° | 0.004
- 3: C1-C2-O3-C4 -1°; C2-O3-C4-N5 -76°; O3-C4-N5-H20 55°; O3-C4-C6-S7 -65°; N9-C11-N12-C13 -160° | 0.026
- 4: C1-C2-O3-C4 -174°; C2-O3-C4-N5 -65°; O3-C4-N5-H20 -76°; O3-C4-C6-S7 67°; N9-C11-N12-C13 -169° | 0.028
- 5: C1-C2-O3-C4 -3°; C2-O3-C4-N5 -75°; O3-C4-N5-H20 63°; O3-C4-C6-S7 -58°; N9-C11-N12-C13 -113° | 0.065

C=CO[C@H](N)[C@@H]1SCN(C)[C@@H]1NC(C)=O:

- 1: C1-C2-O3-C4 -2°; C2-O3-C4-N5 -77°; O3-C4-N5-H20 -56°; O3-C4-C6-S7 -56°; N9-C11-N12-C13 100°; hydrogen bond N12-H···N5 2.01 Å | 0.000
- 2: C1-C2-O3-C4 -2°; C2-O3-C4-N5 -76°; O3-C4-N5-H20 62°; O3-C4-C6-S7 -57°; N9-C11-N12-C13 100° | 0.024
- 3: C1-C2-O3-C4 -3°; C2-O3-C4-N5 -75°; O3-C4-N5-H20 56°; O3-C4-C6-S7 50°; N9-C11-N12-C13 102° | 0.062
- 4: C1-C2-O3-C4 156°; C2-O3-C4-N5 -76°; O3-C4-N5-H20 -54°; O3-C4-C6-S7 -56°; N9-C11-N12-C13 98° | 0.079
- 5: C1-C2-O3-C4 -4°; C2-O3-C4-N5 -76°; O3-C4-N5-H20 62°; O3-C4-C6-S7 71°; N9-C11-N12-C13 155° | 0.085

C=CO[C@H](Oc1ncns1)[C@H](/C=N/O)[C@@H]1CC[C@H](N)CO1:

- 1: C1-C2-O3-C4 172°; C2-O3-C4-O5 -88°; O3-C4-O5-C6 107°; C4-O5-C6-N7 -11°; O3-C4-C11-C12 -69°; C11 on C15 equatorial; N19 on C18 axial | 0.000
- 2: C1-C2-O3-C4 180°; C2-O3-C4-O5 -73°; O3-C4-O5-C6 163°; C4-O5-C6-N7 -4°; O3-C4-C11-C12 66°; C11 on C15 equatorial; N19 on C18 axial | 0.013
- 3: C1-C2-O3-C4 4°; C2-O3-C4-O5 -76°; O3-C4-O5-C6 157°; C4-O5-C6-N7 -1°; O3-C4-C11-C12 58° | 0.183
- 4: C1-C2-O3-C4 -157°; C2-O3-C4-O5 -158°; O3-C4-O5-C6 163°; C4-O5-C6-N7 -8°; O3-C4-C11-C12 -156°; C11 on C15 equatorial; N19 on C18 axial | 0.203
- 5: C1-C2-O3-C4 164°; C2-O3-C4-O5 -72°; O3-C4-O5-C6 141°; C4-O5-C6-N7 -1°; O3-C4-C11-C12 177°; C11 on C15 equatorial; N19 on C18 axial | 0.256

C=CO[C@](S)(C#Cc1nnno1)SCC#N:

- 1: C1-C2-O3-C4 -154°; C2-O3-C4-S5 -62°; O3-C4-S5-H20 86°; O3-C4-S13-C14 50°; C4-S13-C14-C15 80° | 0.000
- 2: C1-C2-O3-C4 159°; C2-O3-C4-S5 71°; O3-C4-S5-H20 56°; O3-C4-S13-C14 56°; C4-S13-C14-C15 -78° | 0.003
- 3: C1-C2-O3-C4 162°; C2-O3-C4-S5 67°; O3-C4-S5-H20 59°; O3-C4-S13-C14 57°; C4-S13-C14-C15 -180° | 0.015
- 4: C1-C2-O3-C4 159°; C2-O3-C4-S5 67°; O3-C4-S5-H20 59°; O3-C4-S13-C14 55°; C4-S13-C14-C15 176° | 0.016
- 5: C1-C2-O3-C4 -154°; C2-O3-C4-S5 -63°; O3-C4-S5-H20 88°; O3-C4-S13-C14 50°; C4-S13-C14-C15 180° | 0.023